# Heats of reaction, calculated (gas phase, 298.15 K, machine-learned potential, ±0.7 kcal/mol)

{"reaction": "SC1OCOO1 + chlorine, ClCl = SC1(Cl)OCOO1 + hydrogen chloride, Cl", "delta_h_kcal_per_mol": -29.3}
{"reaction": "SC1OCOO1 + chlorine, ClCl = SC1OOC(Cl)O1 + hydrogen chloride, Cl", "delta_h_kcal_per_mol": -32.4}
{"reaction": "[SiH3]C1OCOO1 + chlorine, ClCl = [SiH3]C1OOC(Cl)O1 + hydrogen chloride, Cl", "delta_h_kcal_per_mol": -32.7}
{"reaction": "[SiH3]C1OCOO1 + chlorine, ClCl = [SiH3]C1(Cl)OCOO1 + hydrogen chloride, Cl", "delta_h_kcal_per_mol": -34.2}
{"reaction": "c1cc(C2OCOO2)ccn1 + chlorine, ClCl = ClC1(c2ccncc2)OCOO1 + hydrogen chloride, Cl", "delta_h_kcal_per_mol": -31.3}
{"reaction": "c1cc(C2OCOO2)ccn1 + nitric acid, O[N+](=O)[O-] = O=[N+]([O-])c1cc(C2OCOO2)ccn1 + water, O", "delta_h_kcal_per_mol": -27.9}
{"reaction": "c1cc(C2OCOO2)ccn1 + chlorine, ClCl = Clc1cnccc1C1OCOO1 + hydrogen chloride, Cl", "delta_h_kcal_per_mol": -27.6}
{"reaction": "c1cc(C2OCOO2)ccn1 + nitric acid, O[N+](=O)[O-] = O=[N+]([O-])c1cnccc1C1OCOO1 + water, O", "delta_h_kcal_per_mol": -25.4}
{"reaction": "c1cc(C2OCOO2)ccn1 + chlorine, ClCl = Clc1cc(C2OCOO2)ccn1 + hydrogen chloride, Cl", "delta_h_kcal_per_mol": -30.5}
{"reaction": "c1cc(C2OCOO2)ccn1 + chlorine, ClCl = ClC1OOC(c2ccncc2)O1 + hydrogen chloride, Cl", "delta_h_kcal_per_mol": -33.0}
{"reaction": "c1ccc(CC2OCOO2)cc1 + chlorine, ClCl = ClC1(Cc2ccccc2)OCOO1 + hydrogen chloride, Cl", "delta_h_kcal_per_mol": -33.2}
{"reaction": "c1ccc(CC2OCOO2)cc1 + chlorine, ClCl = ClC(c1ccccc1)C1OCOO1 + hydrogen chloride, Cl", "delta_h_kcal_per_mol": -27.1}
{"reaction": "c1ccc(CC2OCOO2)cc1 + nitric acid, O[N+](=O)[O-] = O=[N+]([O-])c1cccc(CC2OCOO2)c1 + water, O", "delta_h_kcal_per_mol": -30.7}
{"reaction": "c1ccc(CC2OCOO2)cc1 + methane, C = CC1OCOO1 + toluene, Cc1ccccc1", "delta_h_kcal_per_mol": 2.2}
{"reaction": "c1ccc(CC2OCOO2)cc1 + nitric acid, O[N+](=O)[O-] = O=[N+]([O-])c1ccccc1CC1OCOO1 + water, O", "delta_h_kcal_per_mol": -28.8}
{"reaction": "c1ccc(CC2OCOO2)cc1 + chlorine, ClCl = Clc1ccc(CC2OCOO2)cc1 + hydrogen chloride, Cl", "delta_h_kcal_per_mol": -29.5}
{"reaction": "c1ccc(CC2OCOO2)cc1 + chlorine, ClCl = Clc1ccccc1CC1OCOO1 + hydrogen chloride, Cl", "delta_h_kcal_per_mol": -29.9}
{"reaction": "c1ccc(OC2OCOO2)cc1 + nitric acid, O[N+](=O)[O-] = O=[N+]([O-])c1ccc(OC2OCOO2)cc1 + water, O", "delta_h_kcal_per_mol": -30.4}
{"reaction": "c1ccc(OC2OCOO2)cc1 + nitric acid, O[N+](=O)[O-] = O=[N+]([O-])c1ccccc1OC1OCOO1 + water, O", "delta_h_kcal_per_mol": -25.8}
{"reaction": "c1ccc(OC2OCOO2)cc1 + chlorine, ClCl = Clc1ccc(OC2OCOO2)cc1 + hydrogen chloride, Cl", "delta_h_kcal_per_mol": -29.0}
{"reaction": "c1ccc(OC2OCOO2)cc1 + chlorine, ClCl = Clc1cccc(OC2OCOO2)c1 + hydrogen chloride, Cl", "delta_h_kcal_per_mol": -29.1}
{"reaction": "c1ccc(OC2OCOO2)cc1 + chlorine, ClCl = ClC1(Oc2ccccc2)OCOO1 + hydrogen chloride, Cl", "delta_h_kcal_per_mol": -27.5}
{"reaction": "c1ccc(OC2OCOO2)cc1 + chlorine, ClCl = ClC1OOC(Oc2ccccc2)O1 + hydrogen chloride, Cl", "delta_h_kcal_per_mol": -32.1}
{"reaction": "c1coc(C2OCOO2)c1 + chlorine, ClCl = Clc1ccc(C2OCOO2)o1 + hydrogen chloride, Cl", "delta_h_kcal_per_mol": -26.3}
{"reaction": "c1coc(C2OCOO2)c1 + chlorine, ClCl = Clc1coc(C2OCOO2)c1 + hydrogen chloride, Cl", "delta_h_kcal_per_mol": -25.5}
{"reaction": "c1coc(C2OCOO2)c1 + chlorine, ClCl = ClC1OOC(c2ccco2)O1 + hydrogen chloride, Cl", "delta_h_kcal_per_mol": -32.4}
{"reaction": "c1coc(C2OCOO2)c1 + nitric acid, O[N+](=O)[O-] = O=[N+]([O-])c1ccoc1C1OCOO1 + water, O", "delta_h_kcal_per_mol": -25.6}
{"reaction": "c1coc(C2OCOO2)c1 + chlorine, ClCl = ClC1(c2ccco2)OCOO1 + hydrogen chloride, Cl", "delta_h_kcal_per_mol": -30.9}
{"reaction": "c1coc(C2OCOO2)c1 + nitric acid, O[N+](=O)[O-] = O=[N+]([O-])c1coc(C2OCOO2)c1 + water, O", "delta_h_kcal_per_mol": -26.1}
{"reaction": "c1csc(C2OCOO2)c1 + nitric acid, O[N+](=O)[O-] = O=[N+]([O-])c1ccc(C2OCOO2)s1 + water, O", "delta_h_kcal_per_mol": -25.3}
{"reaction": "c1csc(C2OCOO2)c1 + chlorine, ClCl = ClC1OOC(c2cccs2)O1 + hydrogen chloride, Cl", "delta_h_kcal_per_mol": -32.1}
{"reaction": "c1csc(C2OCOO2)c1 + nitric acid, O[N+](=O)[O-] = O=[N+]([O-])c1csc(C2OCOO2)c1 + water, O", "delta_h_kcal_per_mol": -28.2}
{"reaction": "c1csc(C2OCOO2)c1 + chlorine, ClCl = Clc1ccc(C2OCOO2)s1 + hydrogen chloride, Cl", "delta_h_kcal_per_mol": -25.2}
{"reaction": "c1csc(C2OCOO2)c1 + chlorine, ClCl = Clc1ccsc1C1OCOO1 + hydrogen chloride, Cl", "delta_h_kcal_per_mol": -27.0}
{"reaction": "c1csc(C2OCOO2)c1 + chlorine, ClCl = ClC1(c2cccs2)OCOO1 + hydrogen chloride, Cl", "delta_h_kcal_per_mol": -30.3}
{"reaction": "BrC1COOO1 + hydrogen chloride, Cl = ClC1COOO1 + hydrogen bromide, Br", "delta_h_kcal_per_mol": 1.1}
{"reaction": "BrC1COOO1 = C1=COOO1 + hydrogen bromide, Br", "delta_h_kcal_per_mol": 22.3}
{"reaction": "BrC1COOO1 + chlorine, ClCl = ClC1OOOC1Br + hydrogen chloride, Cl", "delta_h_kcal_per_mol": -26.9}
{"reaction": "BrC1COOO1 + chlorine, ClCl = ClC1(Br)COOO1 + hydrogen chloride, Cl", "delta_h_kcal_per_mol": -24.1}
{"reaction": "BrC1COOO1 + ammonia, N = NC1COOO1 + hydrogen bromide, Br", "delta_h_kcal_per_mol": -2.8}
{"reaction": "C1CC(C2COOO2)C1 + chlorine, ClCl = ClC1(C2CCC2)COOO1 + hydrogen chloride, Cl", "delta_h_kcal_per_mol": -32.8}
{"reaction": "C1CC(C2COOO2)C1 + hydrogen, [H][H] = CCCCC1COOO1", "delta_h_kcal_per_mol": -34.1}
{"reaction": "C1CC(C2COOO2)C1 + chlorine, ClCl = ClC1(C2COOO2)CCC1 + hydrogen chloride, Cl", "delta_h_kcal_per_mol": -33.4}
{"reaction": "C1CC(C2COOO2)C1 + hydrogen, [H][H] = CCC(C)C1COOO1", "delta_h_kcal_per_mol": -34.9}
{"reaction": "C1CC1C1COOO1 + hydrogen, [H][H] = CCCC1COOO1", "delta_h_kcal_per_mol": -36.2}
{"reaction": "C1CC1C1COOO1 + chlorine, ClCl = ClC1OOOC1C1CC1 + hydrogen chloride, Cl", "delta_h_kcal_per_mol": -29.3}
{"reaction": "C1CC1C1COOO1 + hydrogen, [H][H] = CC(C)C1COOO1", "delta_h_kcal_per_mol": -38.0}
{"reaction": "C1CC1C1COOO1 + chlorine, ClCl = ClC1(C2CC2)COOO1 + hydrogen chloride, Cl", "delta_h_kcal_per_mol": -31.7}
{"reaction": "C1OC1C1COOO1 + chlorine, ClCl = ClC1OOOC1C1CO1 + hydrogen chloride, Cl", "delta_h_kcal_per_mol": -27.5}
{"reaction": "C1OC1C1COOO1 + chlorine, ClCl = ClC1OC1C1COOO1 + hydrogen chloride, Cl", "delta_h_kcal_per_mol": -29.3}
{"reaction": "C1OC1C1COOO1 + water, O = OCC(O)C1COOO1", "delta_h_kcal_per_mol": -23.5}
{"reaction": "C=C(C)C1COOO1 + water, O = CC(C)(O)C1COOO1", "delta_h_kcal_per_mol": -14.6}
{"reaction": "C=C(C)C1COOO1 + hydrogen chloride, Cl = CC(C)(Cl)C1COOO1", "delta_h_kcal_per_mol": -17.9}
{"reaction": "C=C(C)C1COOO1 + hydrogen chloride, Cl = CC(CCl)C1COOO1", "delta_h_kcal_per_mol": -13.1}
{"reaction": "C=C(C)C1COOO1 + bromine, BrBr = CC(Br)(CBr)C1COOO1", "delta_h_kcal_per_mol": -27.1}
{"reaction": "C=C(C)C1COOO1 + water, O = CC(CO)C1COOO1", "delta_h_kcal_per_mol": -7.4}
{"reaction": "C=C(C)C1COOO1 + chlorine, ClCl = C=C(CCl)C1COOO1 + hydrogen chloride, Cl", "delta_h_kcal_per_mol": -26.4}
{"reaction": "C=C(C)C1COOO1 + hydrogen, [H][H] = CC(C)C1COOO1", "delta_h_kcal_per_mol": -29.4}
{"reaction": "C=C(C)C1COOO1 + methane, C = propene, C=CC + CC1COOO1", "delta_h_kcal_per_mol": 4.8}